Computed geometry of CC#C[C@H]1C[C@H]1/C=C\[SiH3], C8H12Si (gas phase, Å, at the energy minimum)

21
CC#C[C@H]1C[C@H]1/C=C\[SiH3] C8H12Si
H 1.88 0.29 -3.56
C 1.99 0.36 -2.48
H -0.73 2.15 0.61
H 0.00 -1.85 2.11
C -0.31 -0.16 -1.24
C -0.21 -0.87 1.69
H -2.32 -0.36 1.52
H -2.37 0.20 -0.84
H 0.65 2.77 2.46
H -2.88 -2.14 -0.13
H -1.11 -2.57 -0.27
H 1.67 2.20 0.39
H 2.77 -0.34 -2.17
C 0.67 0.12 1.88
H 1.56 -0.13 2.46
C -1.86 -1.81 -0.06
C 0.73 0.07 -1.81
C -1.53 -0.41 -0.53
C -1.49 -0.77 0.95
H 2.33 1.37 -2.25
Si 0.55 1.88 1.28

Rotational constants (GHz): 1.371, 1.255, 0.779